# Computed enthalpies of homolysis (isolated molecules, 298.15 K, ±0.02 eV)

## O=C(NCF)OCF

bond: radicals formed; enthalpy of homolysis (eV)
C-N: O=[C]OCF + [NH]CF; 4.426
C-N: [NH]C(=O)OCF + [CH2]F; 4.463
C-F: [CH2]NC(=O)OCF + fluorine atom, [F]; 4.778
C-O: O=[C]NCF + [O]CF; 4.155
C-O: [O]C(=O)NCF + [CH2]F; 4.146
C-F: [CH2]OC(=O)NCF + fluorine atom, [F]; 5.015
N-H: O=C([N]CF)OCF + hydrogen atom, [H]; 4.844
C-H: O=C(N[CH]F)OCF + hydrogen atom, [H]; 4.340
C-H: O=C(NCF)O[CH]F + hydrogen atom, [H]; 4.435

## O=C(NCF)OCO

C-N: O=[C]OCO + [NH]CF; 4.464
C-N: [NH]C(=O)OCO + [CH2]F; 4.463
C-F: [CH2]NC(=O)OCO + fluorine atom, [F]; 4.779
C-O: O=[C]NCF + [O]CO; 4.356
C-O: [O]C(=O)NCF + [CH2]O; 4.115
C-O: [CH2]OC(=O)NCF + hydroxyl radical, [OH]; 4.400
N-H: O=C([N]CF)OCO + hydrogen atom, [H]; 4.842
C-H: O=C(N[CH]F)OCO + hydrogen atom, [H]; 4.335
C-H: O=C(NCF)O[CH]O + hydrogen atom, [H]; 4.272
O-H: [O]COC(=O)NCF + hydrogen atom, [H]; 4.665